Computed geometry and vibrations of CC(C)(C)[C@H]1C[C@H]2C[C@H]2C[C@]1(S)CC(=O)c1cccc(/C=N\O)c1, C20H27NO2S (gas phase, Å, at the energy minimum)

Harmonic vibrations (cm^-1): 13, 20, 39, 47, 63, 80, 113, 122, 134, 158, 174, 185, 200, 208, 217, 239, 252, 266, 284, 299, 311, 322, 328, 340, 349, 363, 391, 394, 406, 418, 443, 457, 463, 472, 482, 491, 513, 557, 582, 588, 627, 658, 682, 702, 746, 778, 801, 816, 823, 827, 847, 856, 892, 899, 911, 913, 934, 939, 948, 952, 959, 962, 963, 976, 993, 1000, 1011, 1015, 1020, 1027, 1051, 1054, 1057, 1067, 1101, 1113, 1116, 1127, 1156, 1177, 1186, 1196, 1215, 1223, 1243, 1248, 1256, 1269, 1279, 1298, 1314, 1321, 1337, 1351, 1360, 1368, 1385, 1392, 1393, 1399, 1401, 1406, 1430, 1434, 1444, 1470, 1485, 1489, 1495, 1499, 1502, 1514, 1517, 1517, 1523, 1532, 1626, 1646, 1692, 1740, 2708, 2985, 3010, 3021, 3028, 3037, 3057, 3074, 3086, 3098, 3102, 3106, 3108, 3124, 3126, 3133, 3133, 3143, 3154, 3165, 3165, 3178, 3199, 3214, 3227, 3279, 3838
Zero-point energy: 271.9 kcal/mol
Entropy at 298.15 K (vibrations below 60 cm^-1 counted as 60): 668.6 J/(mol K)
Rotational constants (GHz): 0.315, 0.136, 0.120

51
C20H27NO2S
C -2.712 1.989 2.329
O -0.746 -2.967 -0.699
C -0.107 -1.699 2.028
H 0.940 -0.446 -0.187
H 2.097 0.668 3.133
H -2.366 -2.290 0.699
H 2.117 -1.555 1.938
C -0.129 -0.671 -0.286
C 0.972 -3.129 -4.469
C 1.238 0.021 3.257
H 0.178 3.372 1.074
C 1.557 -0.781 -4.267
H 0.429 1.132 1.189
C -1.481 1.999 1.417
C -0.754 -0.624 1.114
H 0.987 0.148 -2.427
C 0.979 -0.766 -2.991
C 0.399 -3.103 -3.206
H 0.644 -1.605 4.656
H -0.055 -3.983 -2.775
C 0.402 -1.920 -2.464
C 2.187 0.368 -4.926
H -1.361 4.157 1.432
H -3.356 1.131 2.157
H 1.992 -2.001 -5.978
H -3.299 2.891 2.147
C 1.545 -1.978 -4.992
H -0.866 0.155 3.732
H 2.592 0.178 -5.914
C -0.221 -1.946 -1.098
S -2.552 -1.011 1.045
C 1.451 -1.241 4.035
C 1.256 -1.302 2.541
H 2.442 -1.425 4.421
C -0.105 0.711 3.182
H -0.077 -2.643 1.489
H -0.773 -1.854 2.876
O 1.856 1.885 -3.307
H -2.575 2.938 -0.180
H -1.067 2.205 -0.709
N 2.363 1.588 -4.576
H -0.539 0.131 -0.899
H -2.423 1.991 3.380
H -2.479 1.190 -0.363
H 2.068 2.817 -3.225
H -0.434 3.422 2.730
C -0.723 3.309 1.687
H 0.974 -4.043 -5.046
H -0.047 1.694 3.644
C -0.493 0.823 1.696
C -1.926 2.071 -0.047